**Conformers of C=CC[C@](CO)(CC(C)(C)[C@H](Cl)C(F)F)c1ccnnc1P(C)C (computed, gas phase, atoms numbered as in the SMILES, hydrogens last, machine-learned potential, ±0.4 kJ/mol)**

conformer	shape	relative energy (kJ/mol)
1	C1-C2-C3-C4 -117°; C2-C3-C4-C5 58°; C3-C4-C5-O6 -73°; C4-C5-O6-H32 67°; C3-C4-C7-C8 177°	0.00
2	C1-C2-C3-C4 -105°; C2-C3-C4-C5 60°; C3-C4-C5-O6 49°; C4-C5-O6-H32 108°; C3-C4-C7-C8 -171°	4.94
3	C1-C2-C3-C4 -137°; C2-C3-C4-C5 173°; C3-C4-C5-O6 63°; C4-C5-O6-H32 72°; C3-C4-C7-C8 76°	5.44
4	C1-C2-C3-C4 -134°; C2-C3-C4-C5 -84°; C3-C4-C5-O6 57°; C4-C5-O6-H32 -164°; C3-C4-C7-C8 46°	11.57
5	C1-C2-C3-C4 -127°; C2-C3-C4-C5 -83°; C3-C4-C5-O6 -175°; C4-C5-O6-H32 -50°; C3-C4-C7-C8 66°	14.02